Calculated tautomers (gas phase, 298.15 K, from a machine-learned potential, ±2 kJ/mol):

tautomer A: tautomer B | ΔH (A to B) (kJ/mol) | ΔG (A to B) (kJ/mol)
- C=CC(CO)NC=CCC(=C)O: C=CC(CO)NC=CCC(C)=O | -57 | -58
- C=CC(CO)N=CCCC(C)=O: C=CC(CO)NC=CCC(C)=O | 6 | 12
- C=CC(CO)N=CCCC(=C)O: C=CC(CO)NC=CCC(C)=O | -39 | -41
- C=CC(CO)NC=CC=C(C)O: C=CC(CO)NC=CCC(C)=O | -26 | -28
- C=CC(COC)N=CCC: C=CC(COC)NC=CC | 12 | 14
- C=CC(COC)N=CC=CO: C=CC(COC)NC=CC=O | -16 | -17
- C=CC(COC)N=CCC=O: C=CC(COC)NC=CC=O | -35 | -30
- C=CC(COC)N=CCCF: C=CC(COC)NC=CCF | 10 | 13